Computed bond lengths and angles (isolated molecules, atoms numbered as in the SMILES, hydrogens last):

CO/C(CC(F)(F)F)=N\Cc1ccc(Cl)cc1

bond      length (Å)
C1-O2     1.426
O2-C3     1.357
C3-C4     1.507
C4-C5     1.511
C5-F6     1.342
C5-F7     1.330
C5-F8     1.338
C3=N9     1.265
N9-C10    1.454
C10-C11   1.507
C11:C12   1.393
C12:C13   1.390
C13:C14   1.387
C14-Cl15  1.734
C14:C16   1.388
C16:C17   1.390
C17:C11   1.393

angle        value (degrees)
C1-O2-C3     119.8
O2-C3-C4     119.9
O2-C3-N9     121.3
C4-C3-N9     118.7
C3-C4-C5     112.8
C4-C5-F6     112.2
C4-C5-F7     112.2
C4-C5-F8     110.3
F6-C5-F7     107.2
F6-C5-F8     107.1
F7-C5-F8     107.6
C3-N9-C10    117.6
N9-C10-C11   111.4
C10-C11-C12  119.8

CO/C(CC(F)(F)F)=N/Cc1cccs1

bond     length (Å)
C1-O2    1.428
O2-C3    1.343
C3-C4    1.508
C4-C5    1.509
C5-F6    1.341
C5-F7    1.338
C5-F8    1.333
C3=N9    1.266
N9-C10   1.459
C10-C11  1.501
C11:C12  1.368
C12:C13  1.423
C13:C14  1.364
C14:S15  1.714
S15:C11  1.720

angle        value (degrees)
C1-O2-C3     115.5
O2-C3-C4     110.1
O2-C3-N9     121.3
C4-C3-N9     128.6
C3-C4-C5     113.1
C4-C5-F6     111.9
C4-C5-F7     110.4
C4-C5-F8     112.6
F6-C5-F7     107.1
F6-C5-F8     107.2
F7-C5-F8     107.5
C3-N9-C10    119.1
N9-C10-C11   112.2
C10-C11-C12  127.7